Distorted molecules: computed positions (Å) and forces (eV/Å, ±0.009); atoms in the order of the SMILES, hydrogens last

# C/C=C(/C)c1ccc(C)cc1

Energy above the relaxed shape: 4.668 eV

{"atoms": ["C", "C", "C", "C", "C", "C", "C", "C", "C", "C", "C", "H", "H", "H", "H", "H", "H", "H", "H", "H", "H", "H", "H", "H", "H"],
 "positions": [[0.282, 2.858, 1.223], [1.439, 2.091, 0.9], [1.656, 0.989, 0.44], [2.986, 0.394, -0.101], [0.436, 0.042, -0.071], [-0.362, -0.353, 1.039], [-1.564, -1.07, 0.65], [-1.664, -1.631, -0.562], [-2.821, -2.533, -0.963], [-0.851, -1.305, -1.493], [0.265, -0.365, -1.203], [0.042, 2.936, 2.202], [0.228, 3.852, 0.71], [-0.508, 2.397, 0.893], [2.383, 2.82, 1.225], [3.089, 0.268, -1.131], [3.687, 1.089, 0.326], [3.219, -0.444, 0.568], [-0.371, 0.1, 2.044], [-2.141, -1.475, 1.487], [-3.725, -1.942, -1.044], [-3.137, -3.178, -0.197], [-2.685, -3.058, -1.929], [-1.005, -1.616, -2.654], [1.011, -0.306, -2.089]],
 "forces": [[1.067, 2.819, -1.7], [3.636, 9.933, 4.679], [0.116, -10.155, -7.179], [-0.592, 1.333, 4.717], [3.883, 5.549, 12.859], [-4.112, -0.315, -1.63], [2.996, 0.638, 5.319], [-4.732, -2.952, -0.347], [-0.328, 0.869, -0.549], [5.047, 2.661, -6.576], [-1.562, -5.823, -12.449], [0.074, 0.754, 3.379], [0.534, -0.674, 0.695], [-4.663, -2.668, -2.252], [-1.604, -2.198, -1.027], [-0.096, -0.383, -1.36], [0.912, 0.669, -0.642], [-0.246, -0.655, -0.992], [0.635, -0.384, -0.684], [-0.352, 0.44, -0.355], [-0.178, 0.541, -0.469], [0.211, -1.389, 1.015], [0.159, 0.28, 0.775], [0.495, 0.515, 3.084], [-1.298, 0.594, 1.687]]}

# CO/C=C\[C@H](O)c1ccc(C(F)(F)F)cc1

Energy above the relaxed shape: 9.527 eV

{"atoms": ["C", "O", "C", "C", "C", "O", "C", "C", "C", "C", "C", "F", "F", "F", "C", "C", "H", "H", "H", "H", "H", "H", "H", "H", "H", "H", "H"],
 "positions": [[-4.32, -1.905, 0.231], [-3.07, -0.969, 0.127], [-2.69, -0.27, -0.984], [-1.75, 0.689, -1.057], [-0.966, 1.301, 0.284], [-1.173, 2.634, 0.303], [0.4, 0.858, 0.169], [1.455, 1.71, 0.0], [2.721, 1.315, 0.004], [3.152, -0.109, 0.385], [4.499, -0.642, 0.203], [4.686, -1.167, -1.052], [5.339, 0.214, 0.551], [4.647, -1.661, 1.101], [1.826, -0.844, 0.339], [0.633, -0.615, 0.4], [-4.231, -2.286, 0.996], [-3.98, -2.434, -0.631], [-5.028, -1.05, -0.115], [-3.279, -0.596, -1.966], [-1.582, 1.182, -1.91], [-1.772, 0.857, 1.139], [-1.924, 2.983, 0.159], [1.137, 2.63, 0.112], [3.514, 1.874, 0.008], [2.25, -2.187, 0.485], [-0.115, -1.201, 0.514]],
 "forces": [[0.854, 11.428, -16.874], [1.178, 0.396, 1.66], [-2.28, -1.435, -1.966], [-0.148, -1.329, 5.246], [-6.822, -2.773, -0.856], [9.992, -0.79, 1.678], [0.14, -3.23, 1.726], [-2.175, -2.977, 0.188], [2.315, -7.472, 2.077], [-8.116, 4.147, -3.184], [-3.206, -3.555, 0.327], [0.513, 0.747, 1.231], [3.407, 2.8, -0.278], [0.207, -0.484, -0.695], [15.469, -8.92, 1.437], [-4.343, 9.852, -1.558], [0.776, -6.438, 13.706], [-1.16, -1.554, -0.358], [-0.033, -2.505, 1.434], [1.283, 0.77, 1.944], [0.7, 1.547, -3.191], [3.02, 0.315, -1.585], [-8.493, 2.767, -1.67], [-0.7, 4.959, -0.253], [3.906, 4.049, -0.431], [-1.682, 3.603, -0.388], [-4.601, -3.92, 0.634]]}

# C=C[C@H](N)S/C=C/N(C)C

Energy above the relaxed shape: 1.562 eV

{"atoms": ["C", "C", "C", "N", "S", "C", "C", "N", "C", "C", "H", "H", "H", "H", "H", "H", "H", "H", "H", "H", "H", "H", "H", "H"],
 "positions": [[-1.945, 0.715, 1.78], [-1.035, 1.612, 1.622], [-0.931, 2.458, 0.412], [-1.933, 2.214, -0.54], [0.838, 2.408, -0.206], [0.842, 0.719, -0.838], [1.269, -0.268, -0.205], [1.458, -1.498, -0.477], [1.04, -1.983, -1.821], [1.327, -2.571, 0.512], [-2.7, 0.486, 1.068], [-1.938, 0.088, 2.732], [-0.332, 1.82, 2.368], [-1.049, 3.538, 0.676], [-1.823, 1.245, -0.933], [-1.806, 2.818, -1.418], [0.534, 0.667, -1.894], [1.524, -0.031, 0.955], [1.388, -1.255, -2.564], [1.275, -2.971, -2.052], [-0.145, -1.913, -1.811], [1.919, -3.426, 0.199], [0.234, -2.771, 0.68], [1.776, -2.146, 1.406]],
 "forces": [[-1.269, -3.099, 2.508], [0.62, 1.664, -1.198], [0.858, 1.934, 0.299], [-0.489, -0.837, -3.431], [-0.248, -1.066, -0.125], [-2.468, 6.298, -4.801], [2.107, -0.181, 8.779], [0.795, -6.509, -3.186], [-3.051, 3.278, 1.054], [-0.411, 1.63, 0.234], [-0.419, -0.027, -0.469], [-0.146, 0.908, -1.387], [0.971, 0.179, 0.948], [0.358, -0.705, 0.143], [-0.174, 1.051, 0.664], [-0.135, -0.935, 1.967], [0.157, -0.087, 0.547], [-0.426, -0.546, -2.556], [-0.007, -0.502, 0.062], [0.877, -1.478, -0.027], [2.007, -0.189, -0.344], [-0.334, -0.138, -0.039], [1.007, -0.289, -0.032], [-0.182, -0.355, 0.391]]}

# COC(=O)/C=C(\C)CCO

Energy above the relaxed shape: 5.358 eV

{"atoms": ["C", "O", "C", "O", "C", "C", "C", "C", "C", "O", "H", "H", "H", "H", "H", "H", "H", "H", "H", "H", "H", "H"],
 "positions": [[3.404, 1.029, -1.661], [2.606, 0.184, -0.906], [1.419, 0.696, -0.534], [1.192, 1.858, -0.725], [0.61, -0.278, 0.106], [-0.482, -0.056, 0.821], [-1.082, 1.422, 0.939], [-1.361, -1.117, 1.2], [-2.552, -1.586, 0.496], [-2.13, -1.935, -0.943], [4.38, 0.443, -1.671], [3.669, 1.807, -1.033], [3.049, 1.343, -2.407], [1.0, -1.292, -0.015], [-1.794, 1.396, 0.008], [-0.556, 2.094, 0.797], [-1.643, 1.587, 1.837], [-1.58, -0.901, 2.52], [-0.775, -2.187, 1.386], [-3.373, -0.691, 0.565], [-2.943, -2.304, 1.058], [-1.66, -1.184, -1.41]],
 "forces": [[7.58, -5.444, 10.672], [-1.472, -1.844, 0.197], [1.744, 1.118, -0.227], [-0.781, 1.038, -0.245], [0.409, -2.116, 0.343], [-0.907, 3.801, -1.036], [-9.613, -13.017, -0.135], [1.971, -4.136, 7.064], [-0.102, 6.747, -4.378], [-0.746, 0.666, 1.687], [-1.274, 0.723, -1.103], [0.371, 2.074, 0.986], [-4.984, 3.874, -10.928], [-0.401, 0.2, 0.058], [0.757, 0.342, 1.834], [9.586, 10.941, -2.413], [-0.469, -0.375, 0.387], [-0.064, -0.517, -3.762], [-0.664, 2.736, -0.743], [1.626, -2.004, -0.917], [-1.585, -3.817, 1.122], [-0.983, -0.99, 1.539]]}